# Electron affinities of radicals, computed (isolated molecules, 298.15 K, from a machine-learned potential, ±0.5 kcal/mol)

| radical | anion | electron affinity (kcal/mol) |
| --- | --- | --- |
| CN(C)CNC(=O)CO[O] | CN(C)CNC(=O)CO[O-] | 55.7 |
| CN(C)C[N]C(=O)COO | CN(C)C[N-]C(=O)COO | 78.9 |